Computed electron affinities of radicals (gas phase, 298.15 K, machine-learned potential, ±0.02 eV)

radical: anion | electron affinity (eV)
C#CCC(=O)N[CH]C=O: C#CCC(=O)N[CH-]C=O | 1.947
C#C[CH]C(=O)NCC=O: C#C[CH-]C(=O)NCC=O | 2.182
C#CCC(=O)[N]CC=O: C#CCC(=O)[N-]CC=O | 3.353
[C]#CCC(=O)NCC=O: [C-]#CCC(=O)NCC=O | 3.633